## Computed conformers (isolated molecules, atoms numbered as in the SMILES, hydrogens last, from a machine-learned potential, ±0.4 kJ/mol)

### O=C(O)C/C(O)=C/C(=O)Cc1ccc(Cl)cc1

conformer: shape, energy above the lowest (kJ/mol)
- 1: O1-C2-O3-H18 1°; O1-C2-C4-C5 -79°; C2-C4-C5-O6 -165°; C4-C5-O6-H21 -179°; C5-C7-C8-O9 0°; hydrogen bond O6-H···O9 1.65 Å, 0.00
- 2: O1-C2-O3-H18 -1°; O1-C2-C4-C5 -43°; C2-C4-C5-O6 -172°; C4-C5-O6-H21 180°; C5-C7-C8-O9 0°; hydrogen bond O6-H···O9 1.65 Å, 0.76
- 3: O1-C2-O3-H18 -1°; O1-C2-C4-C5 -11°; C2-C4-C5-O6 179°; C4-C5-O6-H21 180°; C5-C7-C8-O9 0°; hydrogen bond O6-H···O9 1.65 Å, 0.87
- 4: O1-C2-O3-H18 2°; O1-C2-C4-C5 -132°; C2-C4-C5-O6 57°; C4-C5-O6-H21 180°; C5-C7-C8-O9 -1°; hydrogen bond O6-H···O9 1.66 Å, 1.00
- 5: O1-C2-O3-H18 177°; O1-C2-C4-C5 -141°; C2-C4-C5-O6 -63°; C4-C5-O6-H21 179°; C5-C7-C8-O9 -1°; hydrogen bond O6-H···O9 1.62 Å, 4.40

### O=C(O)C/C(O)=C/C(=O)Cc1ccncc1

- 1: O1-C2-O3-H17 0°; O1-C2-C4-C5 18°; C2-C4-C5-O6 75°; C4-C5-O6-H20 -179°; C5-C7-C8-O9 1°; hydrogen bond O6-H···O9 1.67 Å, 0.00
- 2: O1-C2-O3-H17 1°; O1-C2-C4-C5 -69°; C2-C4-C5-O6 -167°; C4-C5-O6-H20 -179°; C5-C7-C8-O9 0°; hydrogen bond O6-H···O9 1.65 Å, 0.07
- 3: O1-C2-O3-H17 0°; O1-C2-C4-C5 -6°; C2-C4-C5-O6 176°; C4-C5-O6-H20 179°; C5-C7-C8-O9 0°; hydrogen bond O6-H···O9 1.64 Å, 0.72
- 4: O1-C2-O3-H17 0°; O1-C2-C4-C5 14°; C2-C4-C5-O6 77°; C4-C5-O6-H20 -178°; C5-C7-C8-O9 2°; hydrogen bond O6-H···O9 1.66 Å, 0.79
- 5: O1-C2-O3-H17 1°; O1-C2-C4-C5 -132°; C2-C4-C5-O6 61°; C4-C5-O6-H20 180°; C5-C7-C8-O9 0°; hydrogen bond O6-H···O9 1.67 Å, 0.87

### O=C(O)C/C(O)=C\C(=O)Cc1ccncc1

- 1: O1-C2-O3-H17 0°; O1-C2-C4-C5 -7°; C2-C4-C5-O6 8°; C4-C5-O6-H20 -4°; C5-C7-C8-O9 -3°; hydrogen bond O6-H···O1 1.72 Å, 0.00
- 2: O1-C2-O3-H17 1°; O1-C2-C4-C5 10°; C2-C4-C5-O6 -9°; C4-C5-O6-H20 4°; C5-C7-C8-O9 4°; hydrogen bond O6-H···O1 1.73 Å, 0.01
- 3: O1-C2-O3-H17 0°; O1-C2-C4-C5 11°; C2-C4-C5-O6 -13°; C4-C5-O6-H20 6°; C5-C7-C8-O9 5°; hydrogen bond O6-H···O1 1.73 Å, 0.09
- 4: O1-C2-O3-H17 -175°; O1-C2-C4-C5 94°; C2-C4-C5-O6 -84°; C4-C5-O6-H20 7°; C5-C7-C8-O9 -20°; hydrogen bond O3-H···O9 1.76 Å, 3.83
- 5: O1-C2-O3-H17 175°; O1-C2-C4-C5 -94°; C2-C4-C5-O6 85°; C4-C5-O6-H20 -8°; C5-C7-C8-O9 17°; hydrogen bond O3-H···O9 1.76 Å, 4.42

### O=C(O)CCC(=O)/C=C(/O)B(O)O

- 1: O1-C2-O3-H14 1°; O1-C2-C4-C5 -18°; C2-C4-C5-C6 -67°; C4-C5-C6-O7 -7°; C5-C6-C8-C9 180°; hydrogen bond O10-H···O12 2.02 Å; hydrogen bond O13-H···O7 1.64 Å, 0.00
- 2: O1-C2-O3-H14 0°; O1-C2-C4-C5 -105°; C2-C4-C5-C6 -179°; C4-C5-C6-O7 1°; C5-C6-C8-C9 -179°; hydrogen bond O10-H···O13 2.01 Å; hydrogen bond O12-H···O7 1.64 Å, 8.28
- 3: O1-C2-O3-H14 -1°; O1-C2-C4-C5 96°; C2-C4-C5-C6 -62°; C4-C5-C6-O7 -72°; C5-C6-C8-C9 -150°; hydrogen bond O13-H···O1 1.95 Å, 51.12

### O=C(O)CCC(=O)/C=C(\O)B(O)O

- 1: O1-C2-O3-H14 0°; O1-C2-C4-C5 -13°; C2-C4-C5-C6 -67°; C4-C5-C6-O7 -12°; C5-C6-C8-C9 179°; hydrogen bond O10-H···O7 1.69 Å, 0.00
- 2: O1-C2-O3-H14 -1°; O1-C2-C4-C5 -15°; C2-C4-C5-C6 -77°; C4-C5-C6-O7 -85°; C5-C6-C8-C9 -179°; hydrogen bond O10-H···O7 1.67 Å, 17.00
- 3: O1-C2-O3-H14 -1°; O1-C2-C4-C5 17°; C2-C4-C5-C6 67°; C4-C5-C6-O7 10°; C5-C6-C8-C9 -180°; hydrogen bond O10-H···O7 1.71 Å, 26.79
- 4: O1-C2-O3-H14 -3°; O1-C2-C4-C5 85°; C2-C4-C5-C6 64°; C4-C5-C6-O7 -104°; C5-C6-C8-C9 -176°; hydrogen bond O10-H···O7 1.70 Å, 41.57

### O=C(O)CCC(=O)/C=C(/O)CC(=O)O

- 1: O1-C2-O3-H15 0°; O1-C2-C4-C5 0°; C2-C4-C5-C6 58°; C4-C5-C6-O7 27°; C5-C6-C8-C9 136°; hydrogen bond O10-H···O13 2.04 Å; hydrogen bond O14-H···O1 1.89 Å, 0.00
- 2: O1-C2-O3-H15 0°; O1-C2-C4-C5 103°; C2-C4-C5-C6 -179°; C4-C5-C6-O7 -3°; C5-C6-C8-C9 -162°; hydrogen bond O14-H···O7 1.77 Å, 4.09
- 3: O1-C2-O3-H15 2°; O1-C2-C4-C5 -91°; C2-C4-C5-C6 55°; C4-C5-C6-O7 -103°; C5-C6-C8-C9 -150°; hydrogen bond O14-H···O7 1.75 Å, 4.69
- 4: O1-C2-O3-H15 3°; O1-C2-C4-C5 -100°; C2-C4-C5-C6 57°; C4-C5-C6-O7 -100°; C5-C6-C8-C9 -163°; hydrogen bond O10-H···O13 1.73 Å, 4.96
- 5: O1-C2-O3-H15 0°; O1-C2-C4-C5 0°; C2-C4-C5-C6 179°; C4-C5-C6-O7 0°; C5-C6-C8-C9 174°, 10.16